# Electron affinities of radicals (calculated, isolated molecules, 298.15 K, ±2 kJ/mol)

{"radical": "[C]#CC1CC(C#C)C(=O)O1", "anion": "[C-]#CC1CC(C#C)C(=O)O1", "electron_affinity_kj_per_mol": 357.1}
{"radical": "C#C[C]1CC(C#C)OC1=O", "anion": "C#C[C-]1CC(C#C)OC1=O", "electron_affinity_kj_per_mol": 219.1}
{"radical": "[C]#CC1CC(C#C)OC1=O", "anion": "[C-]#CC1CC(C#C)OC1=O", "electron_affinity_kj_per_mol": 340.5}
{"radical": "[C]#CC1CC(C#N)C(=O)O1", "anion": "[C-]#CC1CC(C#N)C(=O)O1", "electron_affinity_kj_per_mol": 384.8}
{"radical": "C#CC1C[C](C#N)C(=O)O1", "anion": "C#CC1C[C-](C#N)C(=O)O1", "electron_affinity_kj_per_mol": 288.7}
{"radical": "[C]#CC1CC(C#N)OC1=O", "anion": "[C-]#CC1CC(C#N)OC1=O", "electron_affinity_kj_per_mol": 369.0}
{"radical": "C#C[C]1CC(C#N)OC1=O", "anion": "C#C[C-]1CC(C#N)OC1=O", "electron_affinity_kj_per_mol": 254.8}
{"radical": "C#CC1C[C](C#N)OC1=O", "anion": "C#CC1C[C-](C#N)OC1=O", "electron_affinity_kj_per_mol": 194.9}
{"radical": "[C]#CC1CC(C(=O)O)C(=O)O1", "anion": "[C-]#CC1CC(C(=O)O)C(=O)O1", "electron_affinity_kj_per_mol": 382.2}
{"radical": "C#CC1C[C](C(=O)O)C(=O)O1", "anion": "C#CC1C[C-](C(=O)O)C(=O)O1", "electron_affinity_kj_per_mol": 311.6}
{"radical": "C#CC1CC(C([O])=O)C(=O)O1", "anion": "C#CC1CC(C(=O)[O-])C(=O)O1", "electron_affinity_kj_per_mol": 399.7}
{"radical": "[C]#CC1CC(C(=O)OC)C(=O)O1", "anion": "[C-]#CC1CC(C(=O)OC)C(=O)O1", "electron_affinity_kj_per_mol": 354.9}
{"radical": "C#CC1C[C](C(=O)OC)C(=O)O1", "anion": "C#CC1C[C-](C(=O)OC)C(=O)O1", "electron_affinity_kj_per_mol": 279.9}
{"radical": "[C]#CC1CC(C(=O)OC)OC1=O", "anion": "[C-]#CC1CC(C(=O)OC)OC1=O", "electron_affinity_kj_per_mol": 349.1}
{"radical": "C#C[C]1CC(C(=O)OC)OC1=O", "anion": "C#C[C-]1CC(C(=O)OC)OC1=O", "electron_affinity_kj_per_mol": 219.3}
{"radical": "C#CC1C[C](C(=O)OC)OC1=O", "anion": "C#CC1C[C-](C(=O)OC)OC1=O", "electron_affinity_kj_per_mol": 186.0}
{"radical": "[C]#CC1CC(C(C)(C)C)OC1=O", "anion": "[C-]#CC1CC(C(C)(C)C)OC1=O", "electron_affinity_kj_per_mol": 327.6}
{"radical": "C#C[C]1CC(C(C)(C)C)OC1=O", "anion": "C#C[C-]1CC(C(C)(C)C)OC1=O", "electron_affinity_kj_per_mol": 202.4}
{"radical": "[C]#CC1CC(C(C)=O)C(=O)O1", "anion": "[C-]#CC1CC(C(C)=O)C(=O)O1", "electron_affinity_kj_per_mol": 357.9}
{"radical": "C#CC1C[C](C(C)=O)C(=O)O1", "anion": "C#CC1C[C-](C(C)=O)C(=O)O1", "electron_affinity_kj_per_mol": 285.5}
{"radical": "C#CC1CC(C([CH2])=O)C(=O)O1", "anion": "C#CC1CC(C([CH2-])=O)C(=O)O1", "electron_affinity_kj_per_mol": 238.6}